## Geometry, calculated (gas phase, Å, at the energy minimum)

26
C7H15NOSSi
H -0.332 0.051 1.853
H 0.722 1.417 2.225
C 1.259 -4.389 0.422
N 0.960 -2.401 -1.145
H -1.021 1.555 2.459
C -0.344 3.656 0.089
O -1.002 -3.062 0.465
H 0.623 3.992 0.467
Si -0.447 1.793 0.075
C 0.586 -1.210 -0.852
H 2.171 -0.269 -1.971
C -0.247 1.137 1.811
H -1.118 4.087 0.726
H -0.470 4.066 -0.914
C 0.975 1.209 -1.014
H 2.049 -4.696 -0.258
H -2.213 0.174 -0.612
H 1.622 -3.662 1.145
H 0.822 -5.248 0.924
C -2.086 1.256 -0.639
H -2.186 1.580 -1.676
H -2.906 1.699 -0.070
S -0.056 -3.619 -0.520
H 1.607 1.987 -1.437
H -0.290 -1.053 -0.220
C 1.320 -0.052 -1.336
SMILES: C[S@@](=O)/N=C/C=C\[Si](C)(C)C

26
C7H15NOSSi
N -2.544 0.651 -0.316
H 3.966 -1.448 1.369
C 1.889 1.061 1.326
C 0.788 -0.774 -0.900
C -1.334 0.234 -0.221
Si 1.689 -0.706 0.750
H 1.351 -1.215 -1.721
H 0.933 1.544 1.531
H 1.363 -1.740 2.967
C -4.022 2.222 -1.632
H -0.844 -0.464 -2.227
O -2.739 0.384 -2.966
H -4.507 2.409 -0.679
H 2.481 1.094 2.243
S -3.488 0.511 -1.702
H -0.908 0.336 0.776
H -0.199 -1.314 2.271
H 3.925 -0.892 -0.304
H 0.656 -2.744 1.701
C 0.788 -1.715 2.039
H -4.714 2.358 -2.458
C 3.373 -1.451 0.453
H 2.406 1.656 0.572
C -0.455 -0.363 -1.224
H 3.291 -2.484 0.112
H -3.143 2.850 -1.761
SMILES: C[S@@](=O)/N=C\C=C/[Si](C)(C)C

26
C7H15NOSSi
C -1.747 1.676 0.539
H 1.333 2.283 3.047
O -0.619 -0.739 -3.111
Si -0.414 1.128 1.718
N 1.751 -1.654 -2.298
H -0.120 3.271 2.917
H -0.011 -3.445 -3.275
H -1.333 2.235 -0.301
H -1.732 -0.671 2.797
H 1.629 -0.413 1.355
H 1.433 -3.336 -4.338
H -1.807 0.818 3.740
C 0.471 -2.900 -4.085
H -0.157 0.014 -1.095
H -0.179 -2.853 -4.954
C 0.657 -0.340 -0.480
H -2.460 2.325 1.051
H 2.448 -1.543 -0.425
H -2.299 0.827 0.135
C 0.539 2.597 2.368
C -1.148 0.179 3.149
S 0.711 -1.208 -3.543
H 0.997 3.163 1.556
H -0.370 -0.201 3.813
C 1.652 -1.217 -1.096
C 0.777 0.004 0.816
SMILES: C[S@@](=O)/N=C\C=C\[Si](C)(C)C